Conformers (calculated, gas phase, atoms numbered as in the SMILES, hydrogens last, ±0.004 eV)

**CC(C)c1ccc2nc(C(F)(F)F)[nH]c2c1**

conformer  shape                                relative energy (eV)
1          C1-C2-C4-C5 -62°; N8-C9-C10-F11 61°  0.000
2          C1-C2-C4-C5 117°; N8-C9-C10-F11 61°  0.011

**CC(C)c1ccc2nc(C3CC3)[nH]c2c1**

conformer  shape                                  relative energy (eV)
1          C1-C2-C4-C5 63°; N8-C9-C10-C11 -34°    0.000
2          C1-C2-C4-C5 -112°; N8-C9-C10-C11 -36°  0.007
3          C1-C2-C4-C5 106°; N8-C9-C10-C11 30°    0.009

**CC(C)c1ccc2nc(N(C)C)[nH]c2c1**

conformer  shape                                  relative energy (eV)
1          C1-C2-C4-C5 61°; N8-C9-N10-C11 155°    0.000
2          C1-C2-C4-C5 -122°; N8-C9-N10-C11 157°  0.002
3          C1-C2-C4-C5 64°; N8-C9-N10-C11 -10°    0.002